Calculated geometry (isolated molecules, Å, at the energy minimum)

32
C11H18O2S
H 0.4930 0.7492 2.2979
H -1.9856 4.6821 2.8833
C -0.4314 1.2631 0.4429
H 0.3722 1.9430 0.1546
H -1.5172 1.1824 -3.0319
C 0.0564 -0.2701 -1.4508
C -1.0084 0.5987 -0.7933
H 1.2511 -3.9275 0.1403
C -1.1116 3.0878 1.7875
C 1.8787 -3.5754 -0.6659
O 0.0371 3.3759 2.0026
C -2.3097 3.8235 2.3068
C 1.1370 -0.6536 0.7758
O -1.4914 2.0382 1.0310
H -2.9030 3.1567 2.9291
H 0.1651 -3.5326 -2.0798
H 0.8760 0.3699 -1.7919
H 1.4828 -1.4119 1.4795
C 1.2252 -3.3371 -2.0020
C 0.6002 -1.3239 -0.4857
H -0.7606 -0.3750 1.7693
S -1.6283 1.9009 -1.9092
H -1.8544 -0.0205 -0.4881
H -2.9333 4.1389 1.4732
H 2.5262 -1.6334 -1.4841
C 0.0833 0.2322 1.4309
H 2.8872 -3.9585 -0.6573
C 1.6480 -2.1748 -1.1521
H 1.7946 -3.5611 -2.8905
H -0.2296 -1.9818 -0.1970
H -0.3586 -0.7580 -2.3347
H 2.0089 -0.0476 0.5096

Structure: CC(=O)O[C@H]1CC[C@H](C2CC2)C[C@@H]1S

23
C7H13BO2
C -0.3538 -0.0082 -0.9300
H 0.5374 2.0788 -0.8546
H -2.4318 -0.3841 -0.2214
O 1.8262 -2.1596 -1.6059
H -1.9282 1.7876 0.8350
C -0.0358 1.3710 -0.2601
C -1.5520 1.6730 -0.1817
H -0.9125 -0.3054 1.7675
H 2.4679 -1.3109 1.3325
H 1.7116 1.0268 0.9528
B 1.5889 -1.6446 -0.3646
H 0.3891 1.7763 1.8475
H 0.6884 -0.8601 2.1877
H -2.3629 0.3886 -1.8092
C -1.8679 0.3107 -0.8436
C 0.1580 -1.0844 0.0451
H -0.5282 -1.9399 0.0386
C 0.6257 1.0443 1.0747
H -1.8661 2.5366 -0.7632
C 0.1155 -0.3624 1.4023
O 2.6633 -1.6797 0.4717
H 0.0111 -0.1346 -1.9492
H 1.0562 -2.1198 -2.1718

Structure: OB(O)[C@H]1CC[C@@H]2CC[C@@H]21

44
C12H25N3O3S
C 2.1158 2.7339 -2.5661
N -1.9115 -1.7041 1.6455
C -2.6886 -2.1782 0.5159
S 0.9556 1.8930 0.4344
H -2.4093 -3.3134 2.8431
H -1.1324 2.7562 1.2422
H -0.2138 -0.6948 2.1910
H 0.7863 3.9617 -0.6065
H -1.9636 0.7358 0.1668
H 2.9482 4.0533 -0.1606
C 0.0528 -1.1857 0.1203
H -2.3044 0.6940 1.8755
N 0.7408 2.8270 -2.1422
H -1.0621 -2.3331 3.4252
H -3.5129 -2.7868 0.8853
H 4.5610 3.4155 -0.5173
H -1.3908 -0.4927 -1.3726
C 0.4973 0.4009 -1.8961
H 1.5583 0.1541 -1.8180
C -1.5074 -2.7832 2.5364
O 0.4933 4.0815 -1.5289
H 0.5092 -3.5881 1.8770
H 2.3300 3.6508 -3.1162
H 1.0695 -0.8520 0.3226
O 3.0824 2.5160 -1.5621
C -0.5519 -3.8035 1.9788
C -1.4943 0.6384 1.1463
C 3.6023 3.6847 -0.9523
H -0.2381 1.8229 2.4354
H -0.1937 -1.5968 -1.9681
C -0.8520 -0.7435 1.3030
N -1.0116 -4.9320 1.6086
C -0.5789 1.8301 1.3988
H -0.8110 1.9544 -1.1580
H 3.7504 4.4753 -1.6908
H -2.1181 -2.7882 -0.1969
H -3.1093 -1.3285 -0.0196
H 0.0818 -2.2748 0.1331
H 0.2549 0.4854 -2.9589
C 0.2568 1.7695 -1.2767
O 0.0124 -5.7417 1.0923
C -0.3305 -0.7419 -1.3043
H 2.1820 1.8773 -3.2325
H -0.4549 -6.5489 0.8672

Structure: COCN(O)[C@H]1CCC[C@H](N(C)C/C=N/O)CCS1